## Reaction thermochemistry, calculated (gas phase, 298.15 K, ±2 kJ/mol)

reaction: type | heat of reaction (kJ/mol) | ΔG (kJ/mol) | log10 K
CC(C)(C)C(CCO)N=O + ClCl (chlorine) → CC(C)(C)C(CC(O)Cl)N=O + Cl (hydrogen chloride): chlorination of a saturated carbon | -142.0 | -141.2 | 24.7
CC(C)(C)C(COC(F)(F)F)N=O + ClCl (chlorine) → CC(C)(C)C(N=O)C(Cl)OC(F)(F)F + Cl (hydrogen chloride): chlorination of a saturated carbon | -106.0 | -100.6 | 17.6
CC(C)(C)CC(CCO)N=O + C (methane) → CC(C)(C)CCN=O + CCCO (1-propanol): exchange of groups with methane | 19.8 | 7.4 | -1.3
CC(C)C(CO)N=O → CC(C)C(C=O)N=O + [H][H] (hydrogen): loss of hydrogen from the alcohol | 84.0 | 45.5 | -8.0
CC(C)CC(CF)N=O + ClCl (chlorine) → CC(CCl)CC(CF)N=O + Cl (hydrogen chloride): chlorination of a saturated carbon | -121.9 | -117.9 | 20.7
CC(C)N=O + ClCl (chlorine) → CC(CCl)N=O + Cl (hydrogen chloride): chlorination of a saturated carbon | -111.4 | -109.1 | 19.1
CC(CC#N)N=O + ClCl (chlorine) → CC(Cl)(CC#N)N=O + Cl (hydrogen chloride): chlorination of a saturated carbon | -117.1 | -113.5 | 19.9
CC(CC(=O)O)N=O → CC(C)N=O + O=C=O (carbon dioxide): loss of carbon dioxide | -31.8 | -77.4 | 13.6
CC(CCO)N=O + ClCl (chlorine) → CC(N=O)C(Cl)CO + Cl (hydrogen chloride): chlorination of a saturated carbon | -122.6 | -121.5 | 21.3
CC(CCl)N=O + C (methane) → CC (ethane) + O=NCCCl: exchange of groups with methane | 24.4 | 21.8 | -3.8
CC(CF)N=O + ClCl (chlorine) → CC(Cl)(CF)N=O + Cl (hydrogen chloride): chlorination of a saturated carbon | -122.5 | -118.2 | 20.7
CC(CO)N=O + ClCl (chlorine) → CC(N=O)C(O)Cl + Cl (hydrogen chloride): chlorination of a saturated carbon | -136.5 | -133.7 | 23.4